**Conformers (computed, gas phase, atoms numbered as in the SMILES, hydrogens last, machine-learned potential, ±0.4 kJ/mol)**

**C=C(C)CC(=O)Cc1ccncc1**

conformer: shape | relative energy (kJ/mol)
1: C1-C2-C4-C5 113°; C2-C4-C5-O6 123°; C4-C5-C7-C8 101°; C5-C7-C8-C9 62° | 0.0
2: C1-C2-C4-C5 115°; C2-C4-C5-O6 110°; C4-C5-C7-C8 -67°; C5-C7-C8-C9 116° | 1.0
3: C1-C2-C4-C5 109°; C2-C4-C5-O6 96°; C4-C5-C7-C8 -74°; C5-C7-C8-C9 -66° | 1.4
4: C1-C2-C4-C5 110°; C2-C4-C5-O6 100°; C4-C5-C7-C8 -74°; C5-C7-C8-C9 -58° | 1.4
5: C1-C2-C4-C5 112°; C2-C4-C5-O6 101°; C4-C5-C7-C8 151°; C5-C7-C8-C9 76° | 4.0

**COCC(=O)O/N=C\c1ccc(C)cc1**

1: C1-O2-C3-C4 -76°; O2-C3-C4-O5 3°; C3-C4-O6-N7 -1°; C4-O6-N7-C8 177°; N7-C8-C9-C10 -179° | 0.0
2: C1-O2-C3-C4 75°; O2-C3-C4-O5 -1°; C3-C4-O6-N7 -2°; C4-O6-N7-C8 178°; N7-C8-C9-C10 4° | 0.1
3: C1-O2-C3-C4 -74°; O2-C3-C4-O5 164°; C3-C4-O6-N7 -178°; C4-O6-N7-C8 -173°; N7-C8-C9-C10 169° | 2.5
4: C1-O2-C3-C4 74°; O2-C3-C4-O5 -2°; C3-C4-O6-N7 179°; C4-O6-N7-C8 175°; N7-C8-C9-C10 4° | 5.8
5: C1-O2-C3-C4 74°; O2-C3-C4-O5 -2°; C3-C4-O6-N7 179°; C4-O6-N7-C8 176°; N7-C8-C9-C10 -175° | 5.9

**COC(=O)[C@@]12C[C@@H]3S[C@@](Cl)(NO)CC[C@@]3(C=O)O[C@@H]1N2**

1: C1-O2-C3-O4 0°; O2-C3-C5-C6 -21°; S8-C9-N11-O12 -174°; C9-N11-O12-H28 54°; C14-C15-C16-O17 -94° | 0.0
2: C1-O2-C3-O4 1°; O2-C3-C5-C6 -20°; S8-C9-N11-O12 -174°; C9-N11-O12-H28 55°; C14-C15-C16-O17 45° | 1.4
3: C1-O2-C3-O4 -1°; O2-C3-C5-C6 165°; S8-C9-N11-O12 -174°; C9-N11-O12-H28 54°; C14-C15-C16-O17 -95° | 4.3
4: C1-O2-C3-O4 -1°; O2-C3-C5-C6 165°; S8-C9-N11-O12 -174°; C9-N11-O12-H28 -123°; C14-C15-C16-O17 44° | 6.5
5: C1-O2-C3-O4 0°; O2-C3-C5-C6 -22°; S8-C9-N11-O12 -64°; C9-N11-O12-H28 96°; C14-C15-C16-O17 -94° | 12.7

**CC[C@@]1(N[Si](C)(C)C)CN1**

1: C1-C2-C3-N4 63°; C2-C3-N4-Si5 -130°; C3-N4-Si5-C6 59° | 0.0
2: C1-C2-C3-N4 -173°; C2-C3-N4-Si5 -133°; C3-N4-Si5-C6 -63° | 4.7
3: C1-C2-C3-N4 -61°; C2-C3-N4-Si5 126°; C3-N4-Si5-C6 74° | 6.8
4: C1-C2-C3-N4 -61°; C2-C3-N4-Si5 -64°; C3-N4-Si5-C6 87° | 7.6
5: C1-C2-C3-N4 -173°; C2-C3-N4-Si5 -60°; C3-N4-Si5-C6 85° | 13.9

**COc1ccc(/N=C\C=C\OC(F)(F)F)cc1**

1: C1-O2-C3-C4 0°; C5-C6-N7-C8 124°; N7-C8-C9-C10 178°; C9-C10-O11-C12 -179°; C10-O11-C12-F13 60° | 0.0
2: C1-O2-C3-C4 -178°; C5-C6-N7-C8 -57°; N7-C8-C9-C10 177°; C9-C10-O11-C12 -179°; C10-O11-C12-F13 -180° | 0.1
3: C1-O2-C3-C4 1°; C5-C6-N7-C8 94°; N7-C8-C9-C10 -180°; C9-C10-O11-C12 -180°; C10-O11-C12-F13 60° | 1.4
4: C1-O2-C3-C4 1°; C5-C6-N7-C8 93°; N7-C8-C9-C10 -180°; C9-C10-O11-C12 0°; C10-O11-C12-F13 61° | 5.1
5: C1-O2-C3-C4 -179°; C5-C6-N7-C8 93°; N7-C8-C9-C10 -4°; C9-C10-O11-C12 -180°; C10-O11-C12-F13 -60° | 11.2

**CN(/C=C/B(O)O)Cc1cccs1**

1: C1-N2-C3-C4 7°; C3-C4-B5-O6 178°; C4-B5-O6-H19 0°; C4-B5-O7-H20 179°; C1-N2-C8-C9 60° | 0.0
2: C1-N2-C3-C4 8°; C3-C4-B5-O6 0°; C4-B5-O6-H19 180°; C4-B5-O7-H20 1°; C1-N2-C8-C9 63° | 1.5
3: C1-N2-C3-C4 8°; C3-C4-B5-O6 -1°; C4-B5-O6-H19 179°; C4-B5-O7-H20 -180°; C1-N2-C8-C9 61° | 12.2
4: C1-N2-C3-C4 -7°; C3-C4-B5-O6 180°; C4-B5-O6-H19 180°; C4-B5-O7-H20 -180°; C1-N2-C8-C9 -65° | 13.4
5: C1-N2-C3-C4 8°; C3-C4-B5-O6 180°; C4-B5-O6-H19 -180°; C4-B5-O7-H20 180°; C1-N2-C8-C9 63° | 13.9